Proton affinities (computed, gas phase, 298.15 K, ±0.02 eV)

CC(=O)C1CCCC(F)N1:

ion formed: atom | proton affinity (eV)
CC(=O)C1CCCC(F)[NH2+]1: N | 9.424
CC(=[OH+])C1CCCC(F)N1: O | 8.729

C=CCCC(C(=O)O)c1ccc(Cl)cc1:

C=CCCC(C(O)=[OH+])c1ccc(Cl)cc1: O | 8.542

CC(C)c1cc(CO)[nH]n1:

CC(C)c1cc(CO)[nH][nH+]1: N | 9.826

FC(F)(F)c1cnccc1Cl:

FC(F)(F)c1c[nH+]ccc1Cl: N | 9.172

CC(=O)NCC=Cc1cccc(C=O)c1:

CC(=[OH+])NCC=Cc1cccc(C=O)c1: O | 9.723

CSC1CC1B(O)O:

C[SH+]C1CC1B(O)O: S | 8.780